Computed interaction energies of Oc1ccccc1 and Oc1ccccn1, H···N (gas phase, molecules kept rigid in the shapes that they have in contact, zero with the same shapes far apart, ±0.4 kJ/mol)

| distance (Å) | interaction energy (kJ/mol) |
| --- | --- |
| 1.44 | -17 |
| 1.64 | -45 |
| 1.84 | -51 |
| 2.04 | -48 |
| 2.24 | -41 |
| 2.54 | -30 |
| 2.84 | -21 |
| 3.34 | -11 |
| 3.84 | -6 |
| 4.84 | -2 |
| 5.84 | -1 |
| 7.84 | 0 |